Bonds broken and formed, computed (gas phase, 298.15 K, bond dissociation enthalpies in kcal/mol, machine-learned potential, ±0.5 kcal/mol)

CC(S)CC(C)(C)C + OO -> CC(C)(C)CC(O)S + CO: ΔH -50.3 kcal/mol
  broken: C-C in CC(S)CC(C)(C)C 81.0, O-O in OO 50.1
  formed: C-O in CC(C)(C)CC(O)S 89.6, C-O in CO 91.8